A relaxed molecule: calculated positions (Å); atoms in the order of the SMILES, hydrogens last

Positions:
C1 1.580 1.866 -1.624
C2 1.334 0.439 -1.239
O3 1.531 -0.499 -1.975
C4 0.838 0.191 0.191
C5 1.943 -0.577 0.908
O6 2.518 -0.146 1.872
C7 -0.406 -0.639 0.156
C8 -1.509 -0.338 0.842
C9 -2.698 -1.211 0.749
O10 -2.793 -2.207 0.081
O11 -3.702 -0.748 1.523
H12 1.941 1.922 -2.645
H13 0.656 2.436 -1.518
H14 2.308 2.305 -0.941
H15 0.681 1.125 0.727
H16 2.189 -1.557 0.467
H17 -0.392 -1.528 -0.464
H18 -1.579 0.533 1.479
H19 -4.437 -1.365 1.412

Bonds of each atom but hydrogen, with their lengths:
C1: C2 1.498, H12 1.084, H13 1.091, H14 1.091
C2: C1 1.498, O3 1.208, C4 1.534
O3: C2 1.208
C4: C2 1.534, C5 1.525, C7 1.496, H15 1.088
C5: C4 1.525, O6 1.202, H16 1.102
O6: C5 1.202
C7: C4 1.496, C8 1.333, H17 1.084
C8: C7 1.333, C9 1.478, H18 1.081
C9: C8 1.478, O10 1.203, O11 1.350
O10: C9 1.203
O11: C9 1.350, H19 0.966

Double bonds: C2=O3, C5=O6, C7=C8, C9=O10

C4 [C@H]: H15, C5, C7 anticlockwise seen from C2
C7=C8 E: C4 and C9 on opposite sides

SMILES: CC(=O)[C@H](C=O)/C=C/C(=O)O